Geometry, computed (isolated molecules, Å, at the energy minimum):

C[C@@H]1CO[C@@H]2CCN(C)CN[C@H]12, C9H18N2O:

Rotational constants (GHz): 1.914, 0.641, 0.543

30
C[C@@H]1CO[C@@H]2CCN(C)CN[C@H]12 C9H18N2O
C 1.887 -2.237 -0.546
C 0.547 -2.029 -1.241
C 0.740 -1.394 -2.610
O 0.944 -0.017 -2.335
C -0.013 0.338 -1.341
C 0.544 1.475 -0.515
C -0.452 2.050 0.484
N -0.537 1.313 1.738
C -1.353 2.052 2.686
C -1.071 -0.038 1.588
N -0.215 -0.956 0.880
C -0.346 -0.971 -0.562
H 2.491 -2.949 -1.109
H 2.445 -1.302 -0.488
H 1.756 -2.632 0.459
H 0.020 -2.980 -1.310
H -0.151 -1.528 -3.237
H 1.611 -1.762 -3.148
H -0.923 0.688 -1.847
H 0.837 2.261 -1.212
H 1.446 1.156 0.009
H -1.446 2.132 0.007
H -0.144 3.064 0.739
H -1.378 1.526 3.639
H -2.389 2.185 2.338
H -0.921 3.038 2.848
H -1.232 -0.413 2.600
H -2.049 -0.030 1.078
H 0.742 -0.817 1.173
H -1.389 -1.224 -0.767

C[C@@H]1CO[C@H]2CCN(C)CN[C@@H]12, C9H18N2O:

Rotational constants (GHz): 1.842, 0.630, 0.497

30
C[C@@H]1CO[C@H]2CCN(C)CN[C@@H]12 C9H18N2O
C 1.866 2.782 0.828
C 1.335 1.886 -0.274
C 0.552 2.592 -1.366
O -0.178 1.559 -2.005
C -0.692 0.740 -0.957
C -0.953 -0.642 -1.507
C -1.512 -1.618 -0.479
N -0.490 -2.293 0.311
C -1.088 -3.382 1.064
C 0.216 -1.405 1.232
N 1.020 -0.383 0.615
C 0.335 0.827 0.209
H 1.053 3.339 1.295
H 2.356 2.186 1.597
H 2.590 3.501 0.444
H 2.166 1.357 -0.750
H 1.173 3.082 -2.114
H -0.132 3.335 -0.932
H -1.642 1.174 -0.615
H -0.036 -1.052 -1.931
H -1.667 -0.536 -2.326
H -2.064 -2.398 -1.003
H -2.240 -1.102 0.174
H -1.859 -3.036 1.770
H -1.548 -4.091 0.379
H -0.318 -3.903 1.631
H -0.487 -0.901 1.917
H 0.860 -2.045 1.836
H 1.567 -0.774 -0.140
H -0.181 1.199 1.098

C[C@@H]1CO[C@H]2CCN(C)CN[C@H]12, C9H18N2O:

Rotational constants (GHz): 1.723, 0.680, 0.553

30
C[C@@H]1CO[C@H]2CCN(C)CN[C@H]12 C9H18N2O
C 1.095 2.378 1.473
C 1.269 0.913 1.855
C 2.635 0.358 1.440
O 2.467 -0.319 0.187
C 1.106 -0.226 -0.225
C 0.715 -1.491 -0.957
C -0.566 -1.349 -1.783
N -1.519 -0.365 -1.275
C -2.710 -0.375 -2.106
C -1.838 -0.472 0.149
N -1.039 0.389 1.001
C 0.343 -0.030 1.086
H 0.116 2.752 1.771
H 1.212 2.530 0.399
H 1.846 2.988 1.974
H 1.120 0.804 2.929
H 3.378 1.149 1.321
H 3.011 -0.365 2.165
H 0.968 0.644 -0.880
H 1.530 -1.779 -1.623
H 0.619 -2.292 -0.221
H -0.307 -1.029 -2.794
H -1.040 -2.340 -1.879
H -3.249 -1.333 -2.071
H -3.389 0.416 -1.792
H -2.428 -0.189 -3.142
H -2.881 -0.184 0.274
H -1.734 -1.502 0.516
H -1.086 1.323 0.613
H 0.355 -1.001 1.595